## Proton affinities (calculated, isolated molecules, 298.15 K, ±0.7 kcal/mol)

### C#CN(C)C(O)(c1ncc[nH]1)c1ccncc1CC1CCC1

ion formed	atom	proton affinity (kcal/mol)
C#CN(C)C(O)(c1ncc[nH]1)c1cc[nH+]cc1CC1CCC1	N	232.7
C#CN(C)C(O)(c1[nH]cc[nH+]1)c1ccncc1CC1CCC1	N	229.8
C#C[NH+](C)C(O)(c1ncc[nH]1)c1ccncc1CC1CCC1	N	211.3

### C#CN(C)C1CCCCCC1Oc1ccnnc1CCO

ion formed	atom	proton affinity (kcal/mol)
C#CN(C)C1CCCCCC1Oc1cc[nH+]nc1CCO	N	238.7
C#CN(C)C1CCCCCC1Oc1ccn[nH+]c1CCO	N	238.1
C#C[NH+](C)C1CCCCCC1Oc1ccnnc1CCO	N	223.0